Hydrogenation of the C=O bond with [H][H] by substituent (computed, isolated molecules, 298.15 K, from a machine-learned potential, ±0.5 kcal/mol)

| substituent | molecule | product | reaction enthalpy (kcal/mol) |
| --- | --- | --- | --- |
| fluoro | O=C(CF)CCl | OC(CF)CCl | -21.3 |
| methylsulfonyl | CS(=O)(=O)CC(=O)CCl | CS(=O)(=O)CC(O)CCl | -20.2 |
| dimethylamino | CN(C)CC(=O)CCl | CN(C)CC(O)CCl | -19.9 |
| carboxy | O=C(O)CC(=O)CCl | O=C(O)CC(O)CCl | -19.4 |
| ethyl | CCCC(=O)CCl | CCCC(O)CCl | -17.9 |